**Vibrations, computed (gas phase, harmonic)**

**C#Cc1c(C)nnn1CN[C@@H]1CNC[C@@H]2N[C@H](OC)CCC[C@H]21, C16H26N6O**

Harmonic vibrations (cm^-1): 12, 21, 32, 38, 50, 76, 88, 97, 117, 126, 132, 162, 180, 204, 229, 243, 256, 277, 281, 296, 317, 341, 348, 363, 386, 421, 444, 455, 464, 476, 516, 527, 543, 555, 576, 594, 603, 636, 669, 682, 702, 708, 747, 770, 789, 804, 810, 846, 899, 920, 937, 958, 980, 1002, 1012, 1015, 1043, 1053, 1066, 1075, 1083, 1088, 1114, 1133, 1142, 1155, 1163, 1168, 1178, 1184, 1188, 1194, 1204, 1209, 1231, 1248, 1255, 1267, 1269, 1281, 1294, 1322, 1328, 1337, 1352, 1356, 1360, 1363, 1373, 1379, 1382, 1392, 1404, 1407, 1412, 1423, 1424, 1437, 1473, 1479, 1484, 1488, 1490, 1491, 1496, 1498, 1500, 1502, 1502, 1506, 1511, 1521, 1526, 1597, 2173, 2879, 2886, 2990, 2998, 2999, 3007, 3014, 3027, 3028, 3044, 3051, 3066, 3075, 3077, 3079, 3080, 3089, 3093, 3122, 3141, 3144, 3151, 3460, 3508, 3516, 3535
Zero-point energy: 1117 kJ/mol
Entropy at 298.15 K (vibrations below 60 cm^-1 counted as 60): 654.9 J/(mol K)
Rotational constants (GHz): 0.444, 0.143, 0.134

**C#Cc1c(/C=C/c2cccnn2)noc1C, C12H9N3O**

Harmonic vibrations (cm^-1): 19, 51, 63, 78, 97, 128, 165, 187, 194, 250, 262, 346, 369, 371, 435, 461, 528, 556, 572, 613, 631, 632, 646, 678, 682, 720, 761, 815, 824, 876, 886, 941, 955, 1005, 1014, 1016, 1031, 1062, 1067, 1069, 1115, 1167, 1194, 1234, 1281, 1303, 1320, 1327, 1412, 1417, 1472, 1480, 1486, 1494, 1508, 1596, 1628, 1653, 1701, 2177, 3055, 3127, 3155, 3178, 3193, 3203, 3206, 3217, 3460
Zero-point energy: 483 kJ/mol
Entropy at 298.15 K (vibrations below 60 cm^-1 counted as 60): 502.2 J/(mol K)
Rotational constants (GHz): 1.422, 0.240, 0.205